Isomers, computed (isolated molecules, 298.15 K)

**C8H11N (±0.8 kJ/mol)**

isomer,enthalpy above the lowest of these (kJ/mol)
CC#C/C=N\CC1CC1,0
CC#C/C=N/CC1CC1,1

**C7H6F2N2S (±2 kJ/mol)**

isomer,enthalpy above the lowest of these (kJ/mol)
C#Cc1cc(C(F)(F)S)[nH]c1N,0
FNC(=S)Nc1ccc(F)cc1,29

**C13H16FN3O4 (±1.3 kJ/mol)**

isomer,enthalpy above the lowest of these (kJ/mol)
C=C([C@H]1CC[C@H](NC(C)=O)[C@@H](F)c2occc2N1)[N+](=O)[O-],0
C=C([C@H]1CC[C@H](NC(C)=O)[C@H](F)c2occc2N1)[N+](=O)[O-],3
C=C([C@H]1CC[C@@H](NC(C)=O)[C@@H](F)c2occc2N1)[N+](=O)[O-],4
C=C([C@H]1CC[C@@H](NC(C)=O)[C@H](F)c2occc2N1)[N+](=O)[O-],11

**C12H11NO2 (±3 kJ/mol)**

isomer,enthalpy above the lowest of these (kJ/mol)
NC(=O)[C@H](c1ccccc1)c1ccco1,0
N#Cc1cccc(C(=O)OCC2CC2)c1,68
N#CCOC(=O)c1cccc(C2CC2)c1,87
C#Cc1cccc(C(=O)CNC(C)=O)c1,103
C#Cc1cccc(C(=O)NCC(C)=O)c1,105
C#CCC(=O)c1cccc(NC(C)=O)c1,116
C#CCNC(=O)c1cccc(C(C)=O)c1,121
C#C[C@H](NC(=O)c1ccccc1)C(C)=O,130

**C5H9NO2 (±0.8 kJ/mol)**

isomer,enthalpy above the lowest of these (kJ/mol)
C1N[C@H]2COC[C@H]2O1,0
C1N[C@H]2COC[C@@H]2O1,86

**C6H10ClNO (±0.8 kJ/mol)**

isomer,enthalpy above the lowest of these (kJ/mol)
NCC/C=C/C(=O)CCl,0
NCC/C=C\C(=O)CCl,7